Computed bond dissociation enthalpy by substituent (isolated molecules, 298.15 K, ±2 kJ/mol)

substituent   molecule       product                 bond dissociation enthalpy (kJ/mol)
carboxy       O=C(O)CCCBr    O=C(O)[CH]CCBr + [H]    398.7
aminomethyl   NCCCCBr        NC[CH]CCBr + [H]        415.5
chloromethyl  ClCCCCBr       ClC[CH]CCBr + [H]       412.8
H             CCCBr          [CH2]CCBr + [H]         425.9
acetamido     CC(=O)NCCCBr   CC(=O)N[CH]CCBr + [H]   392.9
isopropenyl   C=C(C)CCCBr    C=C(C)[CH]CCBr + [H]    367.0
phenyl        BrCCCc1ccccc1  BrCC[CH]c1ccccc1 + [H]  371.9
amino         NCCCBr         N[CH]CCBr + [H]         384.4

substituent      molecule              product                        bond dissociation enthalpy (kJ/mol)
dimethylamino    CC(C)CC(N)CN(C)C      CC(C)CC([NH])CN(C)C + [H]      423.6
ethynyl          C#CCC(N)CC(C)C        C#CCC([NH])CC(C)C + [H]        421.5
methoxycarbonyl  COC(=O)CC(N)CC(C)C    COC(=O)CC([NH])CC(C)C + [H]    420.9
mercapto         CC(C)CC(N)CS          CC(C)CC([NH])CS + [H]          421.5
cyano            CC(C)CC(N)CC#N        CC(C)CC([NH])CC#N + [H]        424.9
methoxy          COCC(N)CC(C)C         COCC([NH])CC(C)C + [H]         424.9
acetamido        CC(=O)NCC(N)CC(C)C    CC(=O)NCC([NH])CC(C)C + [H]    419.8
benzyl           CC(C)CC(N)CCc1ccccc1  CC(C)CC([NH])CCc1ccccc1 + [H]  418.1